Bond strengths of CCc1ccc(N)c2ccccc12 (calculated, gas phase, 298.15 K, machine-learned potential, ±2 kJ/mol):

| bond | radicals formed | bond dissociation enthalpy (kJ/mol) |
| --- | --- | --- |
| C-C | [CH3] + [CH2]c1ccc(N)c2ccccc12 | 313.6 |
| C-H | C[CH]c1ccc(N)c2ccccc12 + [H] | 358.5 |
| N-H | CCc1ccc([NH])c2ccccc12 + [H] | 358.8 |
| C-H | [CH2]Cc1ccc(N)c2ccccc12 + [H] | 423.3 |
| C-C | [CH2]C + Nc1cc[c]c2ccccc12 | 428.4 |
| C-N | CCc1cc[c]c2ccccc12 + [NH2] | 433.4 |
| C-H | CCc1ccc(N)c2[c]cccc12 + [H] | 464.6 |
| C-H | CCc1ccc(N)c2ccc[c]c12 + [H] | 467.3 |
| C-H | CCc1[c]cc(N)c2ccccc12 + [H] | 469.2 |
| C-H | CCc1ccc(N)c2cc[c]cc12 + [H] | 471.2 |
| C-H | CCc1ccc(N)c2c[c]ccc12 + [H] | 472.0 |
| C-H | CCc1c[c]c(N)c2ccccc12 + [H] | 473.5 |